# Molecules in contact, calculated (gas phase, best geometry found, against the relaxed molecules far apart, from a machine-learned potential, ±0.1 kcal/mol)

pair	energy gained on contact (kcal/mol)
hydrogen ([H][H]) with sulfur dioxide (O=S=O)	0.5
pyridine (c1ccncc1) with [SiH4]	3.2
uracil (O=c1cc[nH]c(=O)[nH]1) with isobutane (CC(C)C)	3.7
O=C(O)/C=N/O with chloroform (ClC(Cl)Cl)	4.5
CC(O)=S with phenol (Oc1ccccc1)	5.5
bromide ([Br-]) with carbon disulfide (S=C=S)	8.9